Conformers (calculated, gas phase, atoms numbered as in the SMILES, hydrogens last, machine-learned potential, ±0.1 kcal/mol)

C1C[C@@]23SCC[C@@H]2C[C@H]3N1:

conformer  shape                    energy above the lowest (kcal/mol)
1          differs in other angles  0.00
2          differs in other angles  2.36
3          differs in other angles  4.84

C1C[C@@]23SCC[C@H]2C[C@H]3N1:

conformer  shape                    energy above the lowest (kcal/mol)
1          differs in other angles  0.00
2          differs in other angles  0.77
3          differs in other angles  1.61

CN(C)[C@@H]1C=CCC[C@@H]1C(F)F:

conformer  shape                                   energy above the lowest (kcal/mol)
1          C1-N2-C4-C5 -102°; C8-C9-C10-F11 63°    0.00
2          C1-N2-C4-C5 53°; C8-C9-C10-F11 -43°     0.93
3          C1-N2-C4-C5 -153°; C8-C9-C10-F11 57°    1.59
4          C1-N2-C4-C5 -54°; C8-C9-C10-F11 150°    2.05
5          C1-N2-C4-C5 -153°; C8-C9-C10-F11 -179°  2.74

C=C[C@@H](C#CC)OC(=O)CC1CC1:

conformer  shape                                                                                          energy above the lowest (kcal/mol)
1          C1-C2-C3-C4 5°; C2-C3-O7-C8 156°; C3-O7-C8-O9 -4°; O7-C8-C10-C11 168°; C8-C10-C11-C12 -88°     0.00
2          C1-C2-C3-C4 2°; C2-C3-O7-C8 84°; C3-O7-C8-O9 -1°; O7-C8-C10-C11 176°; C8-C10-C11-C12 -156°     0.01
3          C1-C2-C3-C4 131°; C2-C3-O7-C8 85°; C3-O7-C8-O9 5°; O7-C8-C10-C11 69°; C8-C10-C11-C12 75°       0.09
4          C1-C2-C3-C4 130°; C2-C3-O7-C8 85°; C3-O7-C8-O9 4°; O7-C8-C10-C11 -172°; C8-C10-C11-C12 157°    0.11
5          C1-C2-C3-C4 -126°; C2-C3-O7-C8 153°; C3-O7-C8-O9 -2°; O7-C8-C10-C11 -177°; C8-C10-C11-C12 86°  0.65